# Bond dissociation enthalpies of CCc1cc(SC)ccc1C=NO, computed (isolated molecules, 298.15 K, machine-learned potential, ±0.02 eV)

bond	radicals formed	bond dissociation enthalpy (eV)
C-H	CCc1cc(SC)c[c]c1C=NO + [H] (hydrogen atom)	4.916
C-H	CCc1cc(SC)[c]cc1C=NO + [H] (hydrogen atom)	4.874
C-H	CCc1[c]c(SC)ccc1C=NO + [H] (hydrogen atom)	4.861
C-C	CCc1[c]ccc(SC)c1 + [CH]=NO	4.853
C-C	[CH2]C (ethyl radical) + CSc1c[c]c(C=NO)cc1	4.400
C-H	[CH2]Cc1cc(SC)ccc1C=NO + [H] (hydrogen atom)	4.399
C-H	CCc1cc(SC)ccc1[C]=NO + [H] (hydrogen atom)	4.381
C-H	[CH2]Sc1ccc(C=NO)c(CC)c1 + [H] (hydrogen atom)	4.092
C-H	C[CH]c1cc(SC)ccc1C=NO + [H] (hydrogen atom)	3.812
C-S	CCc1c[c]ccc1C=NO + C[S]	3.767
O-H	CCc1cc(SC)ccc1C=N[O] + [H] (hydrogen atom)	3.590
C-C	[CH3] (methyl radical) + [CH2]c1cc(SC)ccc1C=NO	3.361
C-S	CCc1cc([S])ccc1C=NO + [CH3] (methyl radical)	2.891
N-O	CCc1cc(SC)ccc1C=[N] + [OH] (hydroxyl radical)	2.714